**Bond dissociation enthalpies, computed (isolated molecules, 298.15 K, from a machine-learned potential, ±0.02 eV)**

C#CC1CCCC1Br:

bond: radicals formed; bond dissociation enthalpy (eV)
C-H: [C]#CC1CCCC1Br + [H] (hydrogen atom); 5.778
C-C: [C]#C + BrC1[CH]CCC1; 5.123
C-H: C#CC1[CH]CCC1Br + [H] (hydrogen atom); 4.254
C-H: C#CC1CCC[C]1Br + [H] (hydrogen atom); 4.216
C-H: C#CC1C[CH]CC1Br + [H] (hydrogen atom); 4.211
C-H: C#CC1CC[CH]C1Br + [H] (hydrogen atom); 4.075
C-H: C#C[C]1CCCC1Br + [H] (hydrogen atom); 3.623
C-Br: C#CC1[CH]CCC1 + [Br] (bromine atom); 3.030

FC(F)(F)c1cncc(Cc2ccccc2)c1:

C-F: [F] (fluorine atom) + F[C](F)c1cncc(Cc2ccccc2)c1; 5.170
C-H: FC(F)(F)c1[c]c(Cc2ccccc2)cnc1 + [H] (hydrogen atom); 4.930
C-H: FC(F)(F)c1cncc(Cc2cc[c]cc2)c1 + [H] (hydrogen atom); 4.905
C-H: FC(F)(F)c1cncc(Cc2c[c]ccc2)c1 + [H] (hydrogen atom); 4.890
C-H: FC(F)(F)c1cncc(Cc2[c]cccc2)c1 + [H] (hydrogen atom); 4.888
C-C: F[C](F)F + [c]1cncc(Cc2ccccc2)c1; 4.757
C-H: FC(F)(F)c1[c]ncc(Cc2ccccc2)c1 + [H] (hydrogen atom); 4.688
C-H: FC(F)(F)c1cn[c]c(Cc2ccccc2)c1 + [H] (hydrogen atom); 4.639
C-C: FC(F)(F)c1c[c]cnc1 + [CH2]c1ccccc1 (benzyl radical); 4.001
C-C: [CH2]c1cncc(C(F)(F)F)c1 + [c]1ccccc1 (phenyl radical); 3.951
C-H: FC(F)(F)c1cncc([CH]c2ccccc2)c1 + [H] (hydrogen atom); 3.607

C=C(COC=Cc1ccccc1)C1CCC1:

C-C: [CH]=COCC(=C)C1CCC1 + [c]1ccccc1 (phenyl radical); 5.149
C-H: C=C(COC=Cc1cc[c]cc1)C1CCC1 + [H] (hydrogen atom); 4.893
C-H: C=C(COC=Cc1c[c]ccc1)C1CCC1 + [H] (hydrogen atom); 4.867
C-H: C=C(COC=Cc1[c]cccc1)C1CCC1 + [H] (hydrogen atom); 4.863
C-H: [CH]=C(COC=Cc1ccccc1)C1CCC1 + [H] (hydrogen atom); 4.843
C-H: C=C(CO[C]=Cc1ccccc1)C1CCC1 + [H] (hydrogen atom); 4.708
C-H: C=C(COC=[C]c1ccccc1)C1CCC1 + [H] (hydrogen atom); 4.557
C-C: C=[C]COC=Cc1ccccc1 + [CH]1CCC1; 4.413
C-H: C=C(COC=Cc1ccccc1)C1[CH]CC1 + [H] (hydrogen atom); 4.389
C-O: C=C(C[O])C1CCC1 + [CH]=Cc1ccccc1; 4.370
C-H: C=C(COC=Cc1ccccc1)C1C[CH]C1 + [H] (hydrogen atom); 4.362
C-C: C=[C]C1CCC1 + [CH2]OC=Cc1ccccc1; 4.195
C-H: C=C(COC=Cc1ccccc1)[C]1CCC1 + [H] (hydrogen atom); 3.737
C-H: C=C([CH]OC=Cc1ccccc1)C1CCC1 + [H] (hydrogen atom); 3.695
C-O: [CH2]C(=C)C1CCC1 + [O]C=Cc1ccccc1; 1.923

COc1nc(C(C)(C)C)cs1:

C-H: COc1nc(C(C)(C)C)[c]s1 + [H] (hydrogen atom); 5.120
C-C: COc1n[c]cs1 + C[C](C)C (tert-butyl radical); 4.512
C-O: C[O] (methoxy radical) + CC(C)(C)c1cs[c]n1; 4.499
C-H: [CH2]C(C)(C)c1csc(OC)n1 + [H] (hydrogen atom); 4.457
C-H: [CH2]Oc1nc(C(C)(C)C)cs1 + [H] (hydrogen atom); 4.306
C-C: COc1nc([C](C)C)cs1 + [CH3] (methyl radical); 3.282
C-O: [CH3] (methyl radical) + CC(C)(C)c1csc([O])n1; 2.478

FC(F)(F)COCOCBr:

C-F: [F] (fluorine atom) + F[C](F)COCOCBr; 5.513
C-H: FC(F)(F)CO[CH]OCBr + [H] (hydrogen atom); 4.306
C-H: FC(F)(F)COCO[CH]Br + [H] (hydrogen atom); 4.286
C-H: FC(F)(F)[CH]OCOCBr + [H] (hydrogen atom); 4.234
C-C: F[C](F)F + [CH2]OCOCBr; 4.124
C-O: [O]CC(F)(F)F + [CH2]OCBr; 3.924
C-O: [CH2]OCC(F)(F)F + [O]CBr; 3.876
C-O: [O]COCC(F)(F)F + [CH2]Br; 3.705
C-O: [CH2]C(F)(F)F + [O]COCBr; 3.637
C-Br: [CH2]OCOCC(F)(F)F + [Br] (bromine atom); 2.999

CC(=O)ONCC(F)F:

C-F: CC(=O)ONC[CH]F + [F] (fluorine atom); 5.214
C-H: CC(=O)ONC[C](F)F + [H] (hydrogen atom); 4.391
C-H: [CH2]C(=O)ONCC(F)F + [H] (hydrogen atom); 4.290
C-H: CC(=O)ON[CH]C(F)F + [H] (hydrogen atom); 4.166
C-C: [CH3] (methyl radical) + O=[C]ONCC(F)F; 4.116
C-C: [CH2]NOC(C)=O + F[CH]F; 3.893
N-H: CC(=O)O[N]CC(F)F + [H] (hydrogen atom); 3.826
C-N: CC(=O)O[NH] + [CH2]C(F)F; 3.265
C-O: C[C]=O (acetyl radical) + [O]NCC(F)F; 2.976
N-O: CC([O])=O + [NH]CC(F)F; 2.424

Nc1[nH]nnc1OC(F)(F)F:

C-F: Nc1[nH]nnc1O[C](F)F + [F] (fluorine atom); 5.575
C-O: Nc1[c]nn[nH]1 + [O]C(F)(F)F; 4.998
C-N: [NH2] (amino radical) + FC(F)(F)Oc1[c][nH]nn1; 4.894
N-H: NC1=C(OC(F)(F)F)N=N[N]1 + [H] (hydrogen atom); 3.776
N-H: [NH]c1[nH]nnc1OC(F)(F)F + [H] (hydrogen atom); 3.698
C-O: Nc1[nH]nnc1[O] + F[C](F)F; 3.053

CCCSCCc1ccccc1:

C-H: CCCSCCc1cc[c]cc1 + [H] (hydrogen atom); 4.894
C-H: CCCSCCc1c[c]ccc1 + [H] (hydrogen atom); 4.879
C-H: CCCSCCc1[c]cccc1 + [H] (hydrogen atom); 4.876
C-C: [CH2]CSCCC + [c]1ccccc1 (phenyl radical); 4.438
C-H: [CH2]CCSCCc1ccccc1 + [H] (hydrogen atom); 4.401
C-H: C[CH]CSCCc1ccccc1 + [H] (hydrogen atom); 4.225
C-H: CCCS[CH]Cc1ccccc1 + [H] (hydrogen atom); 4.039
C-H: CC[CH]SCCc1ccccc1 + [H] (hydrogen atom); 4.024
C-C: [CH3] (methyl radical) + [CH2]CSCCc1ccccc1; 3.826
C-H: CCCSC[CH]c1ccccc1 + [H] (hydrogen atom); 3.790
C-C: [CH2]C (ethyl radical) + [CH2]SCCc1ccccc1; 3.530
C-S: CCC[S] + [CH2]Cc1ccccc1; 3.217
C-S: [CH2]CC + [S]CCc1ccccc1; 3.201
C-C: [CH2]SCCC + [CH2]c1ccccc1 (benzyl radical); 3.038